Bonds broken and formed, calculated (isolated molecules, 298.15 K, bond dissociation enthalpies in kJ/mol, ±2 kJ/mol)

O=C(O)Cc1ncon1 + OO -> OCc1ncon1 + O=C(O)O: ΔH -264.2 kJ/mol
  broken: C-C in O=C(O)Cc1ncon1 343.9, O-O in OO 209.5
  formed: C-O in OCc1ncon1 352.4, C-O in O=C(O)O 465.2